Bond dissociation enthalpies, calculated (isolated molecules, 298.15 K, some bonds left out, ±1.9 kJ/mol)

**CC(=O)CC(=O)C=O**

| bond | radicals formed | bond dissociation enthalpy (kJ/mol) |
| --- | --- | --- |
| C-H | [CH2]C(=O)CC(=O)C=O + hydrogen atom ([H]) | 404 |
| C-H | CC(=O)[CH]C(=O)C=O + hydrogen atom ([H]) | 384 |
| C-H | CC(=O)CC(=O)[C]=O + hydrogen atom ([H]) | 366 |
| C-C | methyl radical ([CH3]) + O=[C]CC(=O)C=O | 360 |
| C-C | [CH2]C(C)=O + O=[C]C=O | 322 |
| C-C | acetyl radical (C[C]=O) + [CH2]C(=O)C=O | 316 |
| C-C | CC(=O)C[C]=O + formyl radical ([CH]=O) | 306 |

**CC(C)(C)C(=O)C=O**

| bond | radicals formed | bond dissociation enthalpy (kJ/mol) |
| --- | --- | --- |
| C-H | [CH2]C(C)(C)C(=O)C=O + hydrogen atom ([H]) | 423 |
| C-H | CC(C)(C)C(=O)[C]=O + hydrogen atom ([H]) | 362 |
| C-C | tert-butyl radical (C[C](C)C) + O=[C]C=O | 332 |
| C-C | methyl radical ([CH3]) + C[C](C)C(=O)C=O | 319 |
| C-C | CC(C)(C)[C]=O + formyl radical ([CH]=O) | 295 |

**CC(C)C(=O)C(=O)Br**

| bond | radicals formed | bond dissociation enthalpy (kJ/mol) |
| --- | --- | --- |
| C-H | [CH2]C(C)C(=O)C(=O)Br + hydrogen atom ([H]) | 424 |
| C-H | C[C](C)C(=O)C(=O)Br + hydrogen atom ([H]) | 365 |
| C-C | isopropyl radical (C[CH]C) + O=[C]C(=O)Br | 348 |
| C-C | methyl radical ([CH3]) + C[CH]C(=O)C(=O)Br | 328 |
| C-Br | CC(C)C(=O)[C]=O + bromine atom ([Br]) | 274 |

**CC(C)C(=O)C=O**

| bond | radicals formed | bond dissociation enthalpy (kJ/mol) |
| --- | --- | --- |
| C-H | [CH2]C(C)C(=O)C=O + hydrogen atom ([H]) | 423 |
| C-H | CC(C)C(=O)[C]=O + hydrogen atom ([H]) | 369 |
| C-H | C[C](C)C(=O)C=O + hydrogen atom ([H]) | 365 |
| C-C | isopropyl radical (C[CH]C) + O=[C]C=O | 342 |
| C-C | methyl radical ([CH3]) + C[CH]C(=O)C=O | 327 |
| C-C | CC(C)[C]=O + formyl radical ([CH]=O) | 302 |

**CCC(=O)C(=O)N(C)C**

| bond | radicals formed | bond dissociation enthalpy (kJ/mol) |
| --- | --- | --- |
| C-H | [CH2]CC(=O)C(=O)N(C)C + hydrogen atom ([H]) | 426 |
| C-H | [CH2]N(C)C(=O)C(=O)CC + hydrogen atom ([H]) | 387 |
| C-N | CCC(=O)C(=O)[N]C + methyl radical ([CH3]) | 380 |
| C-N | CCC(=O)[C]=O + C[N]C | 378 |
| C-H | C[CH]C(=O)C(=O)N(C)C + hydrogen atom ([H]) | 376 |
| C-C | ethyl radical ([CH2]C) + CN(C)C(=O)[C]=O | 350 |
| C-C | methyl radical ([CH3]) + [CH2]C(=O)C(=O)N(C)C | 349 |
| C-C | CC[C]=O + CN(C)[C]=O | 313 |

**CN(C)C(=O)C(N)=O**

| bond | radicals formed | bond dissociation enthalpy (kJ/mol) |
| --- | --- | --- |
| N-H | CN(C)C(=O)C([NH])=O + hydrogen atom ([H]) | 485 |
| C-N | CN(C)C(=O)[C]=O + amino radical ([NH2]) | 423 |
| C-N | C[N]C + NC(=O)[C]=O | 400 |
| C-H | [CH2]N(C)C(=O)C(N)=O + hydrogen atom ([H]) | 387 |
| C-N | methyl radical ([CH3]) + C[N]C(=O)C(N)=O | 384 |
| C-C | CN(C)[C]=O + N[C]=O | 339 |